# Bonds broken and formed, calculated (gas phase, 298.15 K, bond dissociation enthalpies in kJ/mol, ±1.8 kJ/mol)

NCC1CN=NN1 + hydrogen, [H][H] -> ammonia, N + CC1CN=NN1; broken N-C in NCC1CN=NN1 366.6, H-H in hydrogen, [H][H] 435.4; formed N-H in ammonia, N 448.6, C-H in CC1CN=NN1 427.0; ΔH 802.0 - 875.6 = -73.6 kJ/mol